**Proton affinities (calculated, isolated molecules, 298.15 K, machine-learned potential, ±0.5 kcal/mol)**

CNS(=O)(=O)CC1CC1:

ion formed,atom,proton affinity (kcal/mol)
CNS(=O)(=[OH+])CC1CC1,O,197.4

CNS(=O)(=O)CCl:

ion formed,atom,proton affinity (kcal/mol)
CNS(=O)(=[OH+])CCl,O,186.9

CNS(=O)(=O)CN:

ion formed,atom,proton affinity (kcal/mol)
CNS(=O)(=O)C[NH3+],N,208.6
CNS(=O)(=[OH+])CN,O,197.3

CNS(=O)(=O)CN(C)C:

ion formed,atom,proton affinity (kcal/mol)
CNS(=O)(=O)C[NH+](C)C,N,222.6

CNS(=O)(=O)COC:

ion formed,atom,proton affinity (kcal/mol)
CNS(=O)(=[OH+])COC,O,193.3
CNS(=O)(=O)C[OH+]C,O,188.6

CNS(=O)(=O)C[N+](=O)[O-]:

ion formed,atom,proton affinity (kcal/mol)
CNS(=O)(=[OH+])C[N+](=O)[O-],O,182.5